# Electron affinities of radicals, computed (gas phase, 298.15 K, machine-learned potential, ±2 kJ/mol)

radical,anion,electron affinity (kJ/mol)
Cc1oc(N)cc1[NH],Cc1oc(N)cc1[NH-],78.1
CCc1cc([NH])c(O)o1,CCc1cc([NH-])c(O)o1,80.1
Cc1oc([NH])cc1N,Cc1oc([NH-])cc1N,96.7
CCc1cc(N)c([O])o1,CCc1cc(N)c([O-])o1,120.1
[NH]c1oc(CO)cc1O,[NH-]c1oc(CO)cc1O,123.4
Nc1oc(CO)cc1[O],Nc1oc(CO)cc1[O-],142.2
C=Cc1oc([NH])cc1O,C=Cc1oc([NH-])cc1O,147.5
C=Cc1oc(N)cc1[O],C=Cc1oc(N)cc1[O-],160.1
Oc1ccc([S])o1,Oc1ccc([S-])o1,190.0
[O]c1ccc(S)o1,[O-]c1ccc(S)o1,192.3
Nc1oc(C[O])cc1O,Nc1oc(C[O-])cc1O,201.5
CCc1coc([S])c1,CCc1coc([S-])c1,206.6
[O]Cc1ccc(S)o1,[O-]Cc1ccc(S)o1,212.8
OCc1ccc([S])o1,OCc1ccc([S-])o1,224.1
N#Cc1ccoc1C[O],N#Cc1ccoc1C[O-],245.2
[O]c1ccc(C(=O)O)o1,O=C(O)c1ccc([O-])o1,261.7
[O]C(=O)c1ccc(O)o1,O=C([O-])c1ccc(O)o1,355.0